Computed positions (Å), displacements from the relaxed shape (Å), forces (eV/Å, ±0.009) and work on the way back, half of force times distance (eV), distorted molecules. Atoms in the order of the SMILES, hydrogens last

C=CCCC(=O)OC(=O)C[C@@H]1CO1

{"atoms": ["C", "C", "C", "C", "C", "O", "O", "C", "O", "C", "C", "C", "O", "H", "H", "H", "H", "H", "H", "H", "H", "H", "H", "H", "H"],
 "positions": [[1.532, 3.191, -0.796], [0.132, 3.318, -0.732], [-0.795, 2.54, -0.048], [-0.36, 1.383, 0.657], [0.276, 0.303, -0.275], [-0.041, 0.244, -1.348], [1.254, -0.529, 0.276], [1.649, -1.661, -0.188], [2.882, -2.037, -0.31], [0.382, -2.572, -0.464], [-0.479, -2.808, 0.73], [-1.912, -3.107, 0.557], [-1.335, -1.831, 1.007], [1.932, 2.387, -0.204], [2.336, 3.895, -1.301], [-0.115, 4.305, -1.29], [-1.571, 2.192, -0.818], [-1.209, 3.275, 0.679], [-1.158, 1.022, 1.19], [0.592, 1.676, 1.482], [-0.162, -2.234, -1.26], [0.877, -3.478, -0.799], [0.114, -3.287, 1.757], [-2.381, -3.586, 1.307], [-2.273, -2.969, -0.417]],
 "displacements": [[-0.018, -0.037, -0.12], [-0.102, -0.117, -0.018], [0.021, -0.045, 0.013], [-0.081, 0.01, -0.022], [0.043, -0.011, -0.024], [0.097, 0.135, 0.023], [0.029, -0.108, -0.075], [0.055, -0.009, -0.004], [0.13, -0.128, -0.025], [-0.077, 0.036, -0.015], [-0.068, -0.016, -0.036], [-0.06, -0.118, -0.07], [-0.011, -0.101, -0.05], [-0.063, -0.005, -0.05], [0.108, -0.002, -0.119], [0.024, 0.014, -0.027], [-0.046, -0.061, 0.004], [0.176, 0.072, 0.042], [-0.086, 0.135, -0.059], [0.087, 0.039, 0.095], [-0.021, -0.011, 0.01], [-0.028, 0.08, -0.061], [0.037, -0.091, 0.11], [0.013, -0.05, -0.08], [0.012, 0.015, -0.052]],
 "forces": [[-1.443, 0.714, 0.128], [6.847, 4.751, -3.981], [-3.797, 0.818, -0.813], [6.793, -1.296, 2.742], [0.397, 1.37, 6.84], [-1.789, -1.002, -7.666], [0.603, 3.653, 2.09], [3.01, -4.634, -1.891], [-5.782, 2.008, 0.744], [4.057, -1.686, 1.335], [3.215, -2.899, 2.37], [2.867, 2.312, -0.963], [-2.11, 1.965, 0.878], [0.6, -0.319, -0.094], [-2.326, -1.402, 0.998], [-0.633, -1.933, 1.006], [0.478, 0.735, 1.21], [-0.63, -0.807, -0.357], [-1.531, -1.497, 1.45], [-2.868, -0.803, -2.09], [-1.442, 1.297, -1.927], [-0.307, -0.488, 0.072], [-1.615, 1.192, -3.027], [-1.75, -1.639, 1.983], [-0.844, -0.41, -1.035]],
 "work": [[0.008], [0.591], [0.064], [0.312], [0.081], [0.243], [0.267], [-0.107], [0.514], [0.197], [0.129], [0.189], [0.11], [0.016], [0.184], [0.035], [0.031], [0.092], [0.078], [0.24], [0.002], [0.017], [0.251], [0.05], [-0.019]]}

Sum of the work: 3.570 eV. Energy above the relaxed shape: 3.737 eV

C(=C/c1ccco1)/C=C/C1CC1

{"atoms": ["C", "C", "C", "C", "C", "C", "O", "C", "C", "C", "C", "C", "H", "H", "H", "H", "H", "H", "H", "H", "H", "H", "H", "H"],
 "positions": [[-0.261, -1.731, -0.603], [-1.049, -1.323, -1.91], [-1.144, 0.173, -2.149], [-1.723, 0.493, -3.332], [-1.987, 2.013, -3.262], [-0.988, 2.353, -2.293], [-0.822, 1.065, -1.668], [0.283, -0.743, 0.345], [1.098, -1.372, 1.343], [1.763, -0.697, 2.379], [0.977, -0.323, 3.776], [1.647, 0.926, 2.426], [-0.175, -2.764, -0.471], [-1.536, -2.125, -2.508], [-2.369, -0.125, -4.167], [-2.274, 2.487, -4.087], [-0.631, 3.294, -1.755], [0.489, 0.181, 0.164], [1.342, -2.437, 1.347], [2.79, -1.072, 2.615], [1.445, -0.126, 4.818], [0.072, -0.342, 3.631], [0.822, 1.36, 1.86], [2.597, 1.433, 2.952]],
 "displacements": [[0.018, -0.036, 0.031], [-0.07, -0.035, -0.195], [0.071, 0.127, 0.059], [0.186, 0.033, -0.023], [-0.152, 0.128, 0.068], [0.116, 0.118, -0.049], [-0.105, -0.067, -0.12], [-0.156, 0.134, 0.024], [0.01, 0.047, -0.022], [-0.045, -0.025, -0.037], [-0.063, -0.167, 0.162], [0.031, 0.124, -0.185], [0.069, 0.0, -0.015], [-0.087, -0.077, -0.184], [0.04, 0.058, -0.155], [-0.009, -0.069, -0.036], [0.151, 0.116, 0.088], [0.043, -0.012, -0.013], [0.265, 0.062, -0.13], [-0.004, -0.018, -0.032], [-0.061, 0.101, 0.232], [0.102, -0.04, 0.03], [-0.103, 0.047, -0.099], [0.12, 0.05, 0.049]],
 "forces": [[-3.356, 4.03, -5.217], [3.801, 0.04, 6.552], [-9.272, -23.493, -14.995], [-6.205, 1.515, -5.093], [5.84, -4.691, 3.07], [-3.074, -0.392, -0.334], [11.487, 23.326, 16.293], [1.695, -9.558, 2.073], [-2.22, 0.192, -2.553], [1.627, 4.378, 4.009], [11.276, 2.13, -1.239], [1.536, -3.66, 3.468], [0.226, -1.276, 0.679], [0.479, 1.265, 0.257], [2.012, 1.247, 2.559], [-1.431, 2.357, -2.781], [-0.623, -2.034, -0.588], [0.154, 5.66, -1.045], [-0.87, 0.013, -0.3], [-0.888, 0.389, -0.344], [-0.673, -0.674, -2.301], [-9.427, -0.211, -0.955], [0.593, 0.269, 0.472], [-2.686, -0.825, -1.688]],
 "work": [[0.184], [0.773], [2.263], [0.493], [0.64], [0.193], [2.362], [0.748], [-0.021], [0.165], [0.633], [0.524], [-0.003], [0.093], [0.122], [0.025], [0.191], [0.024], [0.095], [-0.004], [0.28], [0.491], [0.048], [0.223]]}

Sum of the work: 10.543 eV. Energy above the relaxed shape: 10.108 eV

FC(F)C1C=COC=C1

{"atoms": ["F", "C", "F", "C", "C", "C", "O", "C", "C", "H", "H", "H", "H", "H", "H"],
 "positions": [[2.098, -0.158, -1.744], [1.497, 0.655, -0.84], [2.52, 1.275, -0.054], [0.692, -0.32, 0.096], [-0.364, -1.024, -0.75], [-1.718, -0.837, -0.47], [-2.189, -0.056, 0.508], [-1.31, 0.604, 1.46], [0.03, 0.479, 1.155], [0.934, 1.408, -1.223], [1.363, -1.028, 0.413], [-0.092, -1.58, -1.614], [-2.427, -1.194, -1.085], [-1.705, 1.058, 2.096], [0.689, 0.882, 1.902]],
 "displacements": [[-0.025, -0.069, 0.031], [-0.02, 0.037, -0.054], [0.015, 0.097, -0.015], [0.008, -0.009, 0.02], [0.021, -0.051, -0.007], [-0.036, -0.019, 0.015], [0.008, 0.019, -0.031], [-0.033, 0.084, 0.105], [-0.014, 0.035, -0.048], [-0.002, -0.011, 0.019], [-0.028, 0.026, -0.047], [0.011, 0.015, -0.036], [0.04, 0.085, -0.023], [0.053, -0.002, -0.058], [0.02, -0.072, -0.02]],
 "forces": [[0.069, 0.956, -0.243], [2.353, -3.267, 3.603], [-1.214, -0.813, -1.245], [-2.289, 2.15, -2.75], [-2.654, 1.245, 1.359], [6.049, 1.141, 0.955], [-0.88, 1.385, 2.334], [8.399, -9.307, -13.918], [-1.862, 0.336, 2.577], [-1.41, 2.026, -1.641], [1.846, -1.394, 1.246], [0.161, -0.435, -0.333], [-2.55, -1.273, -1.714], [-6.286, 6.825, 9.652], [0.27, 0.426, 0.119]],
 "work": [[0.038], [0.181], [0.039], [0.046], [0.064], [0.113], [0.027], [1.26], [0.043], [0.025], [0.073], [-0.004], [0.085], [0.453], [0.014]]}

Sum of the work: 2.458 eV. Energy above the relaxed shape: 2.218 eV

COCCC(=O)C[C@@H](O)CCl

{"atoms": ["C", "O", "C", "C", "C", "O", "C", "C", "O", "C", "Cl", "H", "H", "H", "H", "H", "H", "H", "H", "H", "H", "H", "H", "H"],
 "positions": [[1.332, -1.156, -2.899], [0.565, -1.113, -1.666], [-0.82, -1.109, -2.062], [-1.569, -1.065, -0.673], [-1.13, 0.234, 0.074], [-1.563, 1.346, -0.284], [-0.188, 0.003, 1.246], [0.245, 1.444, 1.754], [-0.82, 2.155, 2.298], [1.191, 1.156, 2.939], [2.708, 0.432, 2.449], [1.199, -0.275, -3.428], [2.386, -1.129, -2.577], [1.085, -2.01, -3.482], [-1.092, -1.924, -2.603], [-1.002, -0.119, -2.606], [-1.346, -1.983, -0.104], [-2.567, -0.926, -0.919], [0.567, -0.52, 0.92], [-0.709, -0.574, 1.967], [0.797, 1.921, 0.968], [-1.305, 2.321, 1.548], [1.443, 2.152, 3.378], [0.792, 0.577, 3.672]],
 "displacements": [[-0.014, -0.035, -0.006], [0.0, -0.015, 0.053], [-0.006, -0.049, -0.051], [-0.008, -0.046, 0.019], [0.036, 0.008, 0.004], [0.032, 0.032, -0.019], [0.021, -0.054, 0.026], [-0.022, 0.063, -0.034], [-0.008, 0.009, 0.006], [-0.007, -0.047, -0.032], [-0.008, 0.025, -0.035], [0.043, -0.039, 0.079], [-0.002, 0.002, 0.012], [-0.048, 0.005, 0.005], [0.015, 0.019, -0.014], [0.05, 0.048, -0.006], [-0.013, -0.068, 0.012], [0.066, 0.05, -0.032], [-0.06, 0.029, 0.055], [0.011, -0.052, -0.03], [0.001, -0.014, -0.038], [0.075, -0.002, 0.014], [-0.01, -0.019, -0.01], [0.058, -0.01, -0.065]],
 "forces": [[1.271, -0.292, 2.922], [-0.249, -0.563, -1.995], [0.956, 4.237, 3.64], [2.25, 0.912, -0.841], [-0.906, -0.104, -0.837], [0.972, -2.105, 0.78], [-4.059, 5.521, -0.003], [0.896, -3.755, 1.962], [1.768, -0.388, 1.878], [1.029, 3.919, -1.633], [0.507, -0.35, -0.324], [-0.639, 1.703, -1.242], [-0.39, -0.495, -0.268], [-0.078, -0.775, -0.44], [-0.63, -2.39, -1.706], [-0.107, -1.412, 0.475], [-0.237, 0.499, -0.229], [-2.147, -0.135, -0.066], [4.253, -2.765, -1.798], [-0.562, -0.307, 0.993], [0.064, 0.593, -0.412], [-2.414, 0.97, -2.503], [-0.134, -0.821, -0.177], [-1.416, -1.698, 1.823]],
 "work": [[0.013], [0.049], [0.199], [0.038], [0.018], [0.026], [0.192], [0.161], [0.003], [0.07], [0.001], [0.096], [0.002], [0.001], [0.015], [0.038], [0.017], [0.073], [0.217], [0.01], [-0.004], [0.109], [-0.009], [0.092]]}

Sum of the work: 1.427 eV. Energy above the relaxed shape: 1.379 eV